# Enthalpies of homolysis of CS(=O)(=O)CC=CCBr (calculated, isolated molecules, 298.15 K, from a machine-learned potential, ±2 kJ/mol)

{"bond": "C-S", "radicals_formed": "[CH3] + O=[S](=O)CC=CCBr", "enthalpy_of_homolysis_kj_per_mol": 305}
{"bond": "C-S", "radicals_formed": "C[S](=O)=O + [CH2]C=CCBr", "enthalpy_of_homolysis_kj_per_mol": 240}
{"bond": "C-C", "radicals_formed": "[CH2]S(C)(=O)=O + [CH]=CCBr", "enthalpy_of_homolysis_kj_per_mol": 443}
{"bond": "C-C", "radicals_formed": "[CH]=CCS(C)(=O)=O + [CH2]Br", "enthalpy_of_homolysis_kj_per_mol": 426}
{"bond": "C-Br", "radicals_formed": "[CH2]C=CCS(C)(=O)=O + [Br]", "enthalpy_of_homolysis_kj_per_mol": 235}
{"bond": "C-H", "radicals_formed": "[CH2]S(=O)(=O)CC=CCBr + [H]", "enthalpy_of_homolysis_kj_per_mol": 438}
{"bond": "C-H", "radicals_formed": "CS(=O)(=O)[CH]C=CCBr + [H]", "enthalpy_of_homolysis_kj_per_mol": 368}
{"bond": "C-H", "radicals_formed": "CS(=O)(=O)C[C]=CCBr + [H]", "enthalpy_of_homolysis_kj_per_mol": 464}
{"bond": "C-H", "radicals_formed": "CS(=O)(=O)CC=[C]CBr + [H]", "enthalpy_of_homolysis_kj_per_mol": 454}
{"bond": "C-H", "radicals_formed": "CS(=O)(=O)CC=C[CH]Br + [H]", "enthalpy_of_homolysis_kj_per_mol": 362}